# Computed enthalpies of isomers (gas phase, 298.15 K)

## C4H6F2N2O2 (±0.009 eV)

isomer: ΔH relative to the lowest isomer listed (eV)
- NC(=O)/C(CC(F)F)=N/O: 0.000
- NC(=O)/C(CC(F)F)=N\O: 0.127

## C14H26O3S2Si (±0.013 eV)

- C[Si](C)(C)[C@H]1O[C@@H](S(C)(=O)=O)[C@]23CCC[C@H]2CC[C@H]3S1: 0.000
- C[Si](C)(C)[C@H]1O[C@H](S(C)(=O)=O)[C@@]23CCC[C@@H]2CC[C@H]3S1: 0.010
- C[Si](C)(C)[C@H]1O[C@H](S(C)(=O)=O)[C@]23CCC[C@H]2CC[C@@H]3S1: 0.057
- C[Si](C)(C)[C@H]1O[C@H](S(C)(=O)=O)[C@]23CCC[C@@H]2CC[C@@H]3S1: 0.626

## C6H7NO4 (±0.009 eV)

- COC(=O)[C@H]1NC(=O)[C@@H]1C=O: 0.000
- COC(=O)[C@H]1NC(=O)[C@H]1C=O: 0.033

## C7H11NO4 (±0.01 eV)

- COC(=O)[C@H]1CO[C@@H](C(N)=O)C1: 0.000
- COC(=O)[C@H]1CO[C@H](C(N)=O)C1: 0.022

## C5H9NOS (±0.008 eV)

- C=C[C@H]1C[N@]1[S@@](C)=O: 0.000
- C=C[C@H]1C[N@]1[S@](C)=O: 0.009
- C=C[C@H]1C[N@@]1[S@@](C)=O: 0.081
- C=C[C@H]1C[N@@]1[S@](C)=O: 0.121

## C11H16F3NO (±0.03 eV)

- FC(F)(F)[C@]12COCC[C@H]1[C@@H]1CCC[C@@H]1N2: 0.000
- FC(F)(F)O/C=C/N1CC[C@H]2CCCC[C@H]21: 0.424

## C13H14ClF2N5 (±0.013 eV)

- FC(F)[C@]1(Cl)NCC[C@H]1CNc1ccc2cnnnc2c1: 0.000
- FC(F)[C@]1(Cl)NCC[C@@H]1CNc1ccc2cnnnc2c1: 0.099

## C18H25NOSi (±0.013 eV)

- CC(C)(C)C[Si](C)(C)c1ccccc1/N=C/c1ccco1: 0.000
- CC(C)(C)C[Si](C)(C)c1ccccc1/N=C\c1ccco1: 0.108